Electron affinities of radicals (computed, isolated molecules, 298.15 K, from a machine-learned potential, ±0.5 kcal/mol)

radical: anion; electron affinity (kcal/mol)
- C=CC1[N]CCC1O: C=CC1[N-]CCC1O; 26.9
- N#C[CH]CC1CC1: N#C[CH-]CC1CC1; 32.1
- [CH2]C(=O)Nc1c[nH]c(C)n1: [CH2-]C(=O)Nc1c[nH]c(C)n1; 36.4
- COC1CCC(c2ccc([NH])cc2)CC1: COC1CCC(c2ccc([NH-])cc2)CC1; 37.4
- CCN1CCC(SC)[CH]C1=O: CCN1CCC(SC)[CH-]C1=O; 40.9
- N#C[CH]C1CNC1=O: N#C[CH-]C1CNC1=O; 42.1
- N#CC[C]1CNC1=O: N#CC[C-]1CNC1=O; 50.2
- C=CC1NCCC1[O]: C=CC1NCCC1[O-]; 50.3
- CC(=O)O[C](NC(=O)c1ccccc1)C(=O)O: CC(=O)O[C-](NC(=O)c1ccccc1)C(=O)O; 50.4
- CC(=O)CN(C)C(=O)[CH]Br: CC(=O)CN(C)C(=O)[CH-]Br; 52.2
- CC(=O)[N]c1c[nH]c(C)n1: CC(=O)[N-]c1c[nH]c(C)n1; 52.2
- CC(=O)[CH]N(C)C(=O)CBr: CC(=O)[CH-]N(C)C(=O)CBr; 53.8
- CCOC(=O)c1cccc(C[O])c1: CCOC(=O)c1cccc(C[O-])c1; 53.8
- [CH2]C(=O)CN(C)C(=O)CBr: [CH2-]C(=O)CN(C)C(=O)CBr; 59.3
- [CH2]C(=O)OC(NC(=O)c1ccccc1)C(=O)O: [CH2-]C(=O)OC(NC(=O)c1ccccc1)C(=O)O; 64.4
- CCc1ccc([O])nn1: CCc1ccc([O-])nn1; 68.0
- N#CCC1C[N]C1=O: N#CCC1C[N-]C1=O; 75.3
- C=Cc1cc(C([O])=O)c(-c2ccccc2)o1: C=Cc1cc(C(=O)[O-])c(-c2ccccc2)o1; 87.4
- Cc1cnnc(N=C(C([NH])=O)c2cc(C(F)(F)F)ccc2C=O)c1: Cc1cnnc(N=C(C([NH-])=O)c2cc(C(F)(F)F)ccc2C=O)c1; 92.8
- CC(=O)OC([N]C(=O)c1ccccc1)C(=O)O: CC(=O)OC([N-]C(=O)c1ccccc1)C(=O)O; 95.3
- CC(=O)OC(NC(=O)c1ccccc1)C([O])=O: CC(=O)OC(NC(=O)c1ccccc1)C(=O)[O-]; 97.1